# Bond dissociation enthalpies (computed, isolated molecules, 298.15 K, ±0.5 kcal/mol)

## O=[N+]([O-])c1ccnc(C2CC2)c1

bond: radicals formed; bond dissociation enthalpy (kcal/mol)
C-N: O=[N+][O-] + [c]1ccnc(C2CC2)c1; 71.0
C-H: O=[N+]([O-])c1ccnc([C]2CC2)c1 + hydrogen atom ([H]); 101.3
C-H: O=[N+]([O-])c1c[c]nc(C2CC2)c1 + hydrogen atom ([H]); 108.0
C-H: O=[N+]([O-])c1ccnc(C2[CH]C2)c1 + hydrogen atom ([H]); 110.2
C-C: O=[N+]([O-])c1c[c]ncc1 + [CH]1CC1; 112.6
C-H: O=[N+]([O-])c1[c]c(C2CC2)ncc1 + hydrogen atom ([H]); 115.9
C-H: O=[N+]([O-])c1[c]cnc(C2CC2)c1 + hydrogen atom ([H]); 116.8

## O=[N+]([O-])c1ccnc(Cl)c1

C-N: O=[N+][O-] + Clc1c[c]ccn1; 69.5
C-Cl: O=[N+]([O-])c1c[c]ncc1 + chlorine atom ([Cl]); 92.5
C-H: O=[N+]([O-])c1c[c]nc(Cl)c1 + hydrogen atom ([H]); 109.4
C-H: O=[N+]([O-])c1[c]cnc(Cl)c1 + hydrogen atom ([H]); 117.3
C-H: O=[N+]([O-])c1[c]c(Cl)ncc1 + hydrogen atom ([H]); 117.5

## O=[N+]([O-])c1ccncc1

C-N: O=[N+][O-] + [c]1ccncc1; 70.5
C-H: O=[N+]([O-])c1c[c]ncc1 + hydrogen atom ([H]); 108.5
C-H: O=[N+]([O-])c1[c]cncc1 + hydrogen atom ([H]); 116.3

## OCc1cc(-c2ccccc2)ccn1

C-H: O[CH]c1cc(-c2ccccc2)ccn1 + hydrogen atom ([H]); 79.7
C-O: hydroxyl radical ([OH]) + [CH2]c1cc(-c2ccccc2)ccn1; 84.9
C-C: [CH2]O + [c]1cc(-c2ccccc2)ccn1; 98.0
O-H: [O]Cc1cc(-c2ccccc2)ccn1 + hydrogen atom ([H]); 106.3
C-H: OCc1cc(-c2ccccc2)c[c]n1 + hydrogen atom ([H]); 108.5
C-H: OCc1cc(-c2[c]cccc2)ccn1 + hydrogen atom ([H]); 112.6
C-H: OCc1cc(-c2c[c]ccc2)ccn1 + hydrogen atom ([H]); 112.8
C-H: OCc1cc(-c2cc[c]cc2)ccn1 + hydrogen atom ([H]); 113.1
C-H: OCc1[c]c(-c2ccccc2)ccn1 + hydrogen atom ([H]); 113.1
C-H: OCc1cc(-c2ccccc2)[c]cn1 + hydrogen atom ([H]); 113.9
C-C: OCc1c[c]ccn1 + phenyl radical ([c]1ccccc1); 118.0